**Calculated geometry and vibrations (isolated molecules, Å, at the energy minimum)**

CCCN(C)C(=O)CN, C6H14N2O

Harmonic vibrations (cm^-1): 46, 62, 76, 110, 125, 186, 208, 232, 268, 291, 353, 397, 461, 489, 574, 621, 759, 813, 880, 908, 932, 955, 981, 1047, 1108, 1115, 1145, 1155, 1179, 1187, 1272, 1301, 1320, 1358, 1384, 1394, 1411, 1423, 1442, 1472, 1480, 1493, 1503, 1505, 1514, 1515, 1537, 1683, 1716, 3028, 3032, 3036, 3047, 3049, 3079, 3095, 3097, 3111, 3121, 3137, 3165, 3503, 3573
Zero-point energy: 129.3 kcal/mol
Entropy at 298.15 K (vibrations below 60 cm^-1 counted as 60): 437.3 J/(mol K)
Rotational constants (GHz): 2.213, 1.115, 0.892

23
CCCN(C)C(=O)CN C6H14N2O
H -1.409 0.479 -0.792
N 0.630 0.076 -0.726
H 0.929 3.490 1.226
H -0.953 1.269 1.220
O 2.073 1.179 0.616
H 2.635 -0.207 -1.170
H 1.820 -1.670 -0.618
C 1.706 -0.764 -1.217
H -0.179 -1.492 1.313
H 0.727 2.459 2.429
C -1.150 -1.650 -0.616
H -1.881 -1.031 1.328
C -0.715 -0.283 -1.137
H -2.145 -1.861 -1.014
H -0.751 -0.280 -2.229
H -1.428 -2.730 1.240
H -0.487 -2.416 -1.023
C -0.206 1.898 0.736
C -1.160 -1.730 0.902
H -0.704 2.383 -0.105
N 0.228 2.912 1.673
C 0.931 1.016 0.210
H 1.491 -1.047 -2.246

CCCN(C)C(=O)COC, C7H15NO2

Harmonic vibrations (cm^-1): 31, 55, 79, 86, 102, 118, 162, 196, 234, 264, 288, 330, 407, 415, 433, 485, 588, 736, 749, 778, 886, 912, 953, 1003, 1039, 1066, 1115, 1135, 1141, 1158, 1186, 1205, 1226, 1281, 1308, 1312, 1335, 1342, 1380, 1413, 1418, 1440, 1476, 1480, 1494, 1500, 1501, 1505, 1507, 1510, 1515, 1517, 1539, 1712, 3007, 3021, 3034, 3036, 3046, 3047, 3068, 3088, 3099, 3108, 3112, 3121, 3144, 3144, 3167
Zero-point energy: 139.1 kcal/mol
Entropy at 298.15 K (vibrations below 60 cm^-1 counted as 60): 463.6 J/(mol K)
Rotational constants (GHz): 1.503, 1.080, 0.730

25
CCCN(C)C(=O)COC C7H15NO2
C 2.013 -1.167 -1.375
H 2.947 1.077 -0.594
C 2.068 0.747 -0.036
C -1.294 -0.955 0.520
H 2.957 -0.896 -1.854
H -1.150 2.759 -1.310
C -1.492 1.887 -0.765
C -0.626 0.341 0.961
C -1.511 -1.889 1.701
O 1.064 2.217 -1.623
C 0.880 1.469 -0.672
H -2.133 -1.421 2.465
H -1.276 0.864 1.669
H 0.299 0.105 1.477
H -0.659 -1.433 -0.226
H 1.940 -2.248 -1.302
H 2.180 1.039 1.007
H -2.001 -2.810 1.391
H -0.558 -2.154 2.161
H -2.249 -0.731 0.041
H -1.996 1.215 -1.461
N -0.349 1.249 -0.139
H -2.200 2.184 0.008
H 1.191 -0.788 -1.988
O 1.955 -0.659 -0.056

CCCN(C)C(=O)Cc1ccc(OC)cc1, C13H19NO2

Harmonic vibrations (cm^-1): 39, 48, 52, 78, 91, 104, 132, 147, 165, 200, 217, 256, 269, 288, 307, 344, 358, 392, 420, 426, 461, 489, 519, 538, 598, 646, 679, 716, 755, 798, 805, 826, 845, 869, 881, 910, 942, 960, 990, 1003, 1032, 1057, 1083, 1108, 1118, 1126, 1146, 1158, 1183, 1197, 1213, 1220, 1227, 1283, 1283, 1301, 1310, 1323, 1338, 1360, 1384, 1395, 1424, 1438, 1452, 1473, 1479, 1492, 1493, 1499, 1506, 1506, 1507, 1512, 1518, 1538, 1554, 1628, 1665, 1705, 3010, 3020, 3029, 3039, 3042, 3065, 3076, 3087, 3091, 3115, 3116, 3119, 3150, 3158, 3165, 3168, 3180, 3204, 3218
Zero-point energy: 189.9 kcal/mol
Entropy at 298.15 K (vibrations below 60 cm^-1 counted as 60): 542.3 J/(mol K)
Rotational constants (GHz): 0.971, 0.308, 0.275

35
CCCN(C)C(=O)Cc1ccc(OC)cc1 C13H19NO2
H 2.990 -0.670 -1.020
C -1.666 -0.015 1.995
H 2.357 2.818 -2.641
N 0.759 1.744 -1.856
C -0.585 1.897 -1.703
C 1.458 0.474 -1.945
C 1.582 2.938 -1.884
H 2.730 0.249 1.295
H -2.078 -3.878 2.872
H 3.297 1.049 -0.983
H 0.953 3.787 -2.125
O -1.467 -1.942 3.300
H 1.194 -0.402 0.716
H -2.462 1.034 -1.969
C -1.279 -3.340 3.386
C -1.465 -1.397 2.054
H -0.315 -3.636 2.967
H -1.126 -3.184 0.894
C -1.466 0.658 -1.740
C 1.943 0.373 0.552
C -1.278 -2.116 0.880
H -1.174 -0.023 -2.538
H 1.936 0.401 -2.927
H -1.302 -3.581 4.443
C -1.286 -1.442 -0.344
C -1.674 0.635 0.776
H -1.825 1.707 0.738
H 0.736 -0.332 -1.865
O -1.094 2.997 -1.531
H -1.137 -2.011 -1.253
C -1.476 -0.070 -0.417
C 2.514 0.299 -0.856
H 1.460 1.334 0.730
H 2.060 3.121 -0.920
H -1.815 0.524 2.920